Electron affinities of radicals (calculated, isolated molecules, 298.15 K, machine-learned potential, ±0.6 kcal/mol)

radical: anion, electron affinity (kcal/mol)
C[Si](C)(C)[CH]C(=O)c1ccc(N)cc1: C[Si](C)(C)[CH-]C(=O)c1ccc(N)cc1, 53.0
[CH2]C(=O)Nc1ccc(C(F)(F)F)[nH]1: [CH2-]C(=O)Nc1ccc(C(F)(F)F)[nH]1, 54.9
C[Si](C)(C)CC(=O)c1ccc([NH])cc1: C[Si](C)(C)CC(=O)c1ccc([NH-])cc1, 55.0
C[Si](C)(C)[CH]C(=O)S: C[Si](C)(C)[CH-]C(=O)S, 59.1
CC(=O)NC1=CC=C(C(F)(F)F)[N]1: CC(=O)Nc1ccc(C(F)(F)F)[n-]1, 64.0
CC(=O)[N]c1ccc(C(F)(F)F)[nH]1: CC(=O)[N-]c1ccc(C(F)(F)F)[nH]1, 64.8
C[Si](C)(C)CC(=O)[S]: C[Si](C)(C)CC(=O)[S-], 66.5
CC(C)COC(=O)c1cccc(C([NH])=O)c1: CC(C)COC(=O)c1cccc(C([NH-])=O)c1, 75.1